## Conformers of O=S(=O)(NC1CCCCC1)[C@@H]1C[C@H]2CCCC[C@@H]2N1 (computed, isolated molecules, atoms numbered as in the SMILES, hydrogens last, machine-learned potential, ±0.1 kcal/mol)

conformer: shape, ΔE (kcal/mol)
- 1: O1-S2-N4-C5 -28°; S2-N4-C5-C6 -150°; O1-S2-C11-C12 -73°; N4 on C5 equatorial; C12 on C13 equatorial; N19 on C18 equatorial, 0.00
- 2: O1-S2-N4-C5 153°; S2-N4-C5-C6 -87°; O1-S2-C11-C12 31°; N4 on C5 equatorial; C12 on C13 equatorial; N19 on C18 equatorial, 0.53
- 3: O1-S2-N4-C5 -8°; S2-N4-C5-C6 -157°; O1-S2-C11-C12 161°; N4 on C5 equatorial; C12 on C13 equatorial; N19 on C18 equatorial, 1.10
- 4: O1-S2-N4-C5 -6°; S2-N4-C5-C6 -156°; O1-S2-C11-C12 163°; N4 on C5 equatorial; C12 on C13 equatorial; N19 on C18 equatorial, 1.11
- 5: O1-S2-N4-C5 -179°; S2-N4-C5-C6 87°; O1-S2-C11-C12 -50°; N4 on C5 equatorial; C12 on C13 equatorial; N19 on C18 equatorial; hydrogen bond N19-H···O3 2.26 Å, 3.45